# Calculated geometry (isolated molecules, Å, at the energy minimum)

## C[C@H](c1cccs1)[C@H]1[C@@H](N)CNC[C@@]1(N)CCO, C13H23N3OS

Rotational constants (GHz): 0.539, 0.292, 0.251

41
C[C@H](c1cccs1)[C@H]1[C@@H](N)CNC[C@@]1(N)CCO
H -1.6352 -1.8239 0.7746
C 0.9631 1.4847 0.9664
N -1.3723 2.7519 -0.3737
C 2.4829 1.5380 0.9055
C 1.0929 -3.1530 -0.3467
H 2.9037 0.5256 0.8803
H -0.6058 1.7619 -2.0931
H 1.1919 -1.1903 1.7117
H 0.5934 2.4990 1.1242
H 1.7166 -3.1582 0.5338
C -2.1283 0.6677 0.5902
C -0.0315 -2.3809 -0.4612
H -1.3753 1.8850 2.0270
H 2.6799 1.8063 -0.9595
H 0.1443 -2.5030 2.2367
H 2.8533 2.0126 1.8135
H -2.9523 -0.0508 0.5702
H -3.3473 2.4018 0.1910
H 0.5184 2.8507 -1.2486
C 1.3567 -3.9482 -1.4998
O 2.9715 2.3002 -0.1806
S -0.7792 -2.6496 -1.9968
C -0.2821 2.1265 -1.1034
H -1.2829 -0.2422 -1.0804
C -2.5200 1.8656 -0.2751
C -0.6387 -1.4300 0.5447
H -2.7969 1.2196 2.4280
C 0.4209 -3.7773 -2.4748
C 0.2763 0.9329 -0.3118
H -1.6259 3.6303 -0.8005
H 2.2005 -4.6139 -1.5942
N -1.9047 1.0209 1.9928
N 1.2869 0.3228 -1.1953
C -0.9203 -0.0284 -0.0655
H 1.6727 -0.5104 -0.7675
C 0.1514 -1.4835 1.8510
H 0.3684 -4.2479 -3.4417
H -2.8554 1.5051 -1.2606
H 0.6796 0.9131 1.8451
H 0.8334 -0.0025 -2.0424
H -0.3046 -0.8281 2.5868

## O=C(O)[C@H](Cl)CCc1ccc(F)cc1, C10H10ClFO2

Rotational constants (GHz): 1.048, 0.309, 0.298

24
O=C(O)[C@H](Cl)CCc1ccc(F)cc1
C 1.4786 0.1165 0.5955
O -0.0374 1.5492 -2.9529
H 0.5943 1.8978 1.4464
O 2.0553 1.6841 -2.1569
F -3.1022 -3.1287 0.8947
C 1.1116 1.6035 0.5330
C 0.8681 1.7110 -1.9751
H 2.0150 2.2061 0.4488
C 0.2011 1.9267 -0.6321
H -1.5608 -2.9850 -1.1695
H 2.0723 -0.1480 -0.2790
C -1.2545 -2.3691 -0.3373
C -1.6507 -1.5950 1.9213
C -0.5111 -0.8054 1.8391
H -2.2598 -1.6242 2.8123
Cl -0.2778 3.6525 -0.5808
H -0.7240 1.3571 -0.5988
C 0.2715 -0.7796 0.6829
H 0.4569 1.4691 -3.7787
H 2.1148 -0.0352 1.4685
H 0.4806 -1.5679 -1.3002
C -0.1160 -1.5705 -0.3969
C -2.0011 -2.3629 0.8245
H -0.2250 -0.2020 2.6910

## C#C[C@H]([Si@](C)(CF)c1cnnc(C(=O)CS)n1)S(N)(=O)=O, C10H13FN4O3S2Si

Rotational constants (GHz): 0.380, 0.168, 0.136

34
C#C[C@H]([Si@](C)(CF)c1cnnc(C(=O)CS)n1)S(N)(=O)=O
H 1.2866 -0.3960 3.5010
H -0.6710 4.3238 -3.4544
C -0.3592 0.6444 0.8936
C -1.2453 -1.9360 2.2519
S -0.4405 -2.1155 -1.4311
C -0.4858 4.1666 -2.3971
C -0.4216 2.6987 -2.0979
H 1.6818 -1.5745 -0.5446
O -0.2219 1.8662 -2.9562
C -0.9956 1.5367 1.7771
F -1.4847 -1.2213 3.4447
C 1.6172 -0.9160 2.6015
O -1.6332 -1.5819 -0.8360
C 1.1421 -3.3935 0.3497
S 1.0991 4.8970 -1.8927
H 0.0810 -1.4893 -3.4684
H 2.4436 -0.3554 2.1644
Si 0.2072 -1.0855 1.4070
H -1.0245 -2.9695 2.5194
H 1.9851 -1.8999 2.8926
N 0.1808 -1.1096 -2.5395
H 1.8377 4.2520 -2.8035
H -1.2044 1.2618 2.8021
C 1.3868 -4.4831 0.8039
O -0.4568 -3.4120 -2.0228
H -0.0586 -0.1269 -2.4383
H -1.2384 4.6574 -1.7867
N -1.3846 2.7528 1.4177
N -0.1470 1.0371 -0.3609
C 0.8058 -2.0589 -0.1116
H -2.1527 -1.9117 1.6531
H 1.6123 -5.4558 1.1653
C -0.5758 2.2680 -0.6606
N -1.1655 3.1299 0.1573